Conformers, calculated (isolated molecules, atoms numbered as in the SMILES, hydrogens last, ±0.004 eV)

COC(COC(F)(F)F)(OC)c1ccc(Cl)cc1

conformer	shape	relative energy (eV)
1	C1-O2-C3-C4 60°; O2-C3-C4-O5 175°; C3-C4-O5-C6 -176°; C4-O5-C6-F7 -58°; O2-C3-O10-C11 -58°	0.000
2	C1-O2-C3-C4 59°; O2-C3-C4-O5 172°; C3-C4-O5-C6 168°; C4-O5-C6-F7 176°; O2-C3-O10-C11 -58°	0.000
3	C1-O2-C3-C4 64°; O2-C3-C4-O5 -70°; C3-C4-O5-C6 -177°; C4-O5-C6-F7 180°; O2-C3-O10-C11 -55°	0.009
4	C1-O2-C3-C4 60°; O2-C3-C4-O5 175°; C3-C4-O5-C6 -136°; C4-O5-C6-F7 -178°; O2-C3-O10-C11 -57°	0.013
5	C1-O2-C3-C4 62°; O2-C3-C4-O5 -68°; C3-C4-O5-C6 -87°; C4-O5-C6-F7 104°; O2-C3-O10-C11 -55°	0.068

C=C[C@H](O)CO

conformer	shape	relative energy (eV)
1	C1-C2-C3-O4 -123°; C2-C3-O4-H11 61°; C2-C3-C5-O6 179°; C3-C5-O6-H14 -51°	0.000
2	C1-C2-C3-O4 -115°; C2-C3-O4-H11 46°; C2-C3-C5-O6 62°; C3-C5-O6-H14 53°	0.012
3	C1-C2-C3-O4 3°; C2-C3-O4-H11 -170°; C2-C3-C5-O6 -179°; C3-C5-O6-H14 -167°; hydrogen bond O4-H···O6 2.25 Å	0.024
4	C1-C2-C3-O4 -5°; C2-C3-O4-H11 -51°; C2-C3-C5-O6 -178°; C3-C5-O6-H14 -44°; hydrogen bond O6-H···O4 2.29 Å	0.032
5	C1-C2-C3-O4 -131°; C2-C3-O4-H11 -165°; C2-C3-C5-O6 176°; C3-C5-O6-H14 -168°; hydrogen bond O4-H···O6 2.19 Å	0.040

CN(C)CC(C)(C)c1nnn(/C=C/n2cnnn2)n1

conformer	shape	relative energy (eV)
1	C1-N2-C4-C5 -167°; N2-C4-C5-C6 166°; C4-C5-C8-N9 -50°; N10-N11-C12-C13 -179°; C12-C13-N14-C15 -177°	0.000
2	C1-N2-C4-C5 -69°; N2-C4-C5-C6 -45°; C4-C5-C8-N9 -131°; N10-N11-C12-C13 179°; C12-C13-N14-C15 -179°	0.019
3	C1-N2-C4-C5 -118°; N2-C4-C5-C6 60°; C4-C5-C8-N9 -62°; N10-N11-C12-C13 180°; C12-C13-N14-C15 179°	0.025
4	C1-N2-C4-C5 128°; N2-C4-C5-C6 62°; C4-C5-C8-N9 -47°; N10-N11-C12-C13 -180°; C12-C13-N14-C15 0°	0.034
5	C1-N2-C4-C5 169°; N2-C4-C5-C6 -165°; C4-C5-C8-N9 -134°; N10-N11-C12-C13 -4°; C12-C13-N14-C15 178°	0.052

CN(C)[C@H](C=O)c1ccccc1

conformer	shape	relative energy (eV)
1	C1-N2-C4-C5 179°; N2-C4-C5-O6 135°; N2-C4-C7-C8 43°	0.000
2	C1-N2-C4-C5 177°; N2-C4-C5-O6 -12°; N2-C4-C7-C8 -126°	0.061
3	C1-N2-C4-C5 -163°; N2-C4-C5-O6 -145°; N2-C4-C7-C8 -95°	0.080
4	C1-N2-C4-C5 68°; N2-C4-C5-O6 -8°; N2-C4-C7-C8 101°	0.119

CC[C@H](O)/C=C\C(=O)C(N)=O

conformer	shape	relative energy (eV)
1	C1-C2-C3-O4 -63°; C2-C3-O4-H18 167°; C2-C3-C5-C6 -170°; C5-C6-C7-O8 -14°; C6-C7-C9-N10 -179°; hydrogen bond O4-H···O8 2.01 Å	0.000
2	C1-C2-C3-O4 -64°; C2-C3-O4-H18 168°; C2-C3-C5-C6 -91°; C5-C6-C7-O8 12°; C6-C7-C9-N10 179°	0.032
3	C1-C2-C3-O4 -171°; C2-C3-O4-H18 -64°; C2-C3-C5-C6 84°; C5-C6-C7-O8 -1°; C6-C7-C9-N10 -179°; hydrogen bond O4-H···O8 1.84 Å	0.058
4	C1-C2-C3-O4 -62°; C2-C3-O4-H18 -49°; C2-C3-C5-C6 -85°; C5-C6-C7-O8 10°; C6-C7-C9-N10 178°	0.070
5	C1-C2-C3-O4 56°; C2-C3-O4-H18 170°; C2-C3-C5-C6 -134°; C5-C6-C7-O8 141°; C6-C7-C9-N10 170°; hydrogen bond O4-H···O11 1.98 Å	0.072

O=C(N[C@H](O)C1CCCCC1)c1ccc2c(c1)NCCC2

conformer	shape	relative energy (eV)
1	O1-C2-N3-C4 -3°; C2-N3-C4-O5 -60°; N3-C4-O5-H24 62°; N3-C4-C6-C7 66°; O1-C2-C12-C13 -163°; C4 on C6 equatorial; hydrogen bond O5-H···O1 2.14 Å	0.000
2	O1-C2-N3-C4 -5°; C2-N3-C4-O5 -59°; N3-C4-O5-H24 62°; N3-C4-C6-C7 64°; O1-C2-C12-C13 -164°; C4 on C6 equatorial; hydrogen bond O5-H···O1 2.15 Å	0.000
3	O1-C2-N3-C4 -3°; C2-N3-C4-O5 -60°; N3-C4-O5-H24 62°; N3-C4-C6-C7 -63°; O1-C2-C12-C13 22°; C4 on C6 equatorial; hydrogen bond O5-H···O1 2.16 Å	0.024
4	O1-C2-N3-C4 2°; C2-N3-C4-O5 -122°; N3-C4-O5-H24 62°; N3-C4-C6-C7 177°; O1-C2-C12-C13 -24°; C4 on C6 axial	0.155
5	O1-C2-N3-C4 1°; C2-N3-C4-O5 -131°; N3-C4-O5-H24 63°; N3-C4-C6-C7 -65°; O1-C2-C12-C13 -26°; C4 on C6 equatorial	0.172